## Proton affinities, calculated (isolated molecules, 298.15 K, ±2 kJ/mol)

### C=CC1CCC(c2ccccc2)C(S)C1

ion formed: atom | proton affinity (kJ/mol)
C=CC1CCC(c2ccccc2)C([SH2+])C1: S | 847

### CC(=O)C1CC(F)CCC1C(N)=O

CC(=O)C1CC(F)CCC1C(N)=[OH+]: O | 930

### CC(=O)C1CCC(C#N)C(C)C1

CC(=[OH+])C1CCC(C#N)C(C)C1: O | 834
CC(=O)C1CCC(C#[NH+])C(C)C1: N | 816